Bond lengths and angles, computed (gas phase, atoms numbered as in the SMILES, hydrogens last):

CCC=C=CB(O)O

bond: length (Å)
C1-C2: 1.519
C2-C3: 1.508
C3=C4: 1.309
C4=C5: 1.313
C5-B6: 1.559
B6-O7: 1.360
B6-O8: 1.365
C1-H9: 1.090
C1-H10: 1.089
C1-H11: 1.088
C2-H12: 1.092
C2-H13: 1.092
C3-H14: 1.085
C5-H15: 1.084
O7-H16: 0.960
O8-H17: 0.960

angle: value (degrees)
C1-C2-C3: 113.9
C2-C3-C4: 124.5
C3-C4-C5: 176.1
C4-C5-B6: 120.2
C5-B6-O7: 118.7
C5-B6-O8: 122.4
O7-B6-O8: 118.9

CCC=C=CC#N

bond: length (Å)
C1-C2: 1.519
C2-C3: 1.505
C3=C4: 1.304
C4=C5: 1.315
C5-C6: 1.431
C6#N7: 1.158
C1-H8: 1.089
C1-H9: 1.088
C1-H10: 1.089
C2-H11: 1.092
C2-H12: 1.092
C3-H13: 1.085
C5-H14: 1.082

angle: value (degrees)
C1-C2-C3: 113.9
C2-C3-C4: 124.5
C3-C4-C5: 179.6
C4-C5-C6: 121.7
C5-C6-N7: 178.5